Conformers, computed (gas phase, atoms numbered as in the SMILES, hydrogens last, machine-learned potential, ±0.1 kcal/mol)

C#CC[C@H]1CC[C@@H](NC(C)=O)CC1:

conformer: shape | relative energy (kcal/mol)
1: C2-C3-C4-C5 60°; C6-C7-N8-C9 -156°; C7-N8-C9-C10 -179°; C3 on C4 axial; N8 on C7 equatorial | 0.00
2: C2-C3-C4-C5 61°; C6-C7-N8-C9 -85°; C7-N8-C9-C10 -180°; C3 on C4 axial; N8 on C7 equatorial | 0.28
3: C2-C3-C4-C5 176°; C6-C7-N8-C9 -86°; C7-N8-C9-C10 -11°; C3 on C4 axial; N8 on C7 equatorial | 2.67
4: C2-C3-C4-C5 -59°; C6-C7-N8-C9 -158°; C7-N8-C9-C10 -177° | 4.65
5: C2-C3-C4-C5 -64°; C6-C7-N8-C9 -153°; C7-N8-C9-C10 14°; C3 on C4 axial; N8 on C7 equatorial | 4.82

C#CC[C@H]1CC[C@H](NC(C)=O)CC1:

1: C2-C3-C4-C5 176°; C6-C7-N8-C9 79°; C7-N8-C9-C10 -178°; C3 on C4 equatorial; N8 on C7 equatorial | 0.00
2: C2-C3-C4-C5 175°; C6-C7-N8-C9 156°; C7-N8-C9-C10 175°; C3 on C4 equatorial; N8 on C7 equatorial | 0.18
3: C2-C3-C4-C5 -62°; C6-C7-N8-C9 79°; C7-N8-C9-C10 -176°; C3 on C4 equatorial; N8 on C7 equatorial | 0.34
4: C2-C3-C4-C5 -62°; C6-C7-N8-C9 -62°; C7-N8-C9-C10 178°; C3 on C4 equatorial; N8 on C7 equatorial | 1.78
5: C2-C3-C4-C5 62°; C6-C7-N8-C9 -62°; C7-N8-C9-C10 177°; C3 on C4 equatorial; N8 on C7 equatorial | 1.86

C#CC[C@H]1CC[C@@H](O)CC1:

1: C2-C3-C4-C5 63°; C6-C7-O8-H20 -57°; C3 on C4 equatorial; O8 on C7 axial | 0.00
2: C2-C3-C4-C5 175°; C6-C7-O8-H20 -58°; C3 on C4 equatorial; O8 on C7 axial | 0.12
3: C2-C3-C4-C5 -62°; C6-C7-O8-H20 -57°; C3 on C4 equatorial; O8 on C7 axial | 0.57
4: C2-C3-C4-C5 62°; C6-C7-O8-H20 58°; C3 on C4 equatorial; O8 on C7 axial | 0.87
5: C2-C3-C4-C5 -64°; C6-C7-O8-H20 62°; C3 on C4 axial; O8 on C7 equatorial | 3.81

C#CC[C@H]1CC[C@H](O)CC1:

1: C2-C3-C4-C5 175°; C6-C7-O8-H20 -177°; C3 on C4 equatorial; O8 on C7 equatorial | 0.00
2: C2-C3-C4-C5 175°; C6-C7-O8-H20 56°; C3 on C4 equatorial; O8 on C7 equatorial | 0.08
3: C2-C3-C4-C5 -62°; C6-C7-O8-H20 57°; C3 on C4 equatorial; O8 on C7 equatorial | 0.12
4: C2-C3-C4-C5 171°; C6-C7-O8-H20 175° | 5.91
5: C2-C3-C4-C5 -59°; C6-C7-O8-H20 -179° | 5.93